Conformers (calculated, isolated molecules, atoms numbered as in the SMILES, hydrogens last, ±0.004 eV)

C#C[C@@]1(C(C)=O)C[C@]1(N(C)C(N)=O)C(F)(F)Cl

conformer: shape | relative energy (eV)
- 1: C2-C3-C4-C5 -58°; C7-C8-N9-C10 137°; C8-N9-C11-N12 0°; N9-C11-N12-H27 -168°; C7-C8-C14-F15 -150° | 0.000
- 2: C2-C3-C4-C5 -60°; C7-C8-N9-C10 -46°; C8-N9-C11-N12 -179°; N9-C11-N12-H27 -29°; C7-C8-C14-F15 -160° | 0.033
- 3: C2-C3-C4-C5 100°; C7-C8-N9-C10 -36°; C8-N9-C11-N12 16°; N9-C11-N12-H27 -168°; C7-C8-C14-F15 -156° | 0.033
- 4: C2-C3-C4-C5 -31°; C7-C8-N9-C10 138°; C8-N9-C11-N12 -172°; N9-C11-N12-H27 30°; C7-C8-C14-F15 111° | 0.045
- 5: C2-C3-C4-C5 103°; C7-C8-N9-C10 135°; C8-N9-C11-N12 -4°; N9-C11-N12-H27 -168°; C7-C8-C14-F15 -33° | 0.087

C#C[C@@]1(C(C)=O)CCSC1

- 1: C2-C3-C4-C5 -72° | 0.000
- 2: C2-C3-C4-C5 -59° | 0.048
- 3: C2-C3-C4-C5 61° | 0.062
- 4: C2-C3-C4-C5 68° | 0.067

C#C[C@@]1(C(C)=O)CNC[C@H]1C(N)=O

- 1: C2-C3-C4-C5 67°; C9-C10-C11-N12 -165°; C10-C11-N12-H24 -174°; hydrogen bond N12-H···O6 2.14 Å | 0.000
- 2: C2-C3-C4-C5 -38°; C9-C10-C11-N12 39°; C10-C11-N12-H24 -179°; hydrogen bond N12-H···N8 2.07 Å | 0.067
- 3: C2-C3-C4-C5 65°; C9-C10-C11-N12 -164°; C10-C11-N12-H24 -6°; hydrogen bond N12-H···O6 2.20 Å | 0.074
- 4: C2-C3-C4-C5 80°; C9-C10-C11-N12 -161°; C10-C11-N12-H24 -10°; hydrogen bond N12-H···O6 2.24 Å | 0.090
- 5: C2-C3-C4-C5 41°; C9-C10-C11-N12 36°; C10-C11-N12-H24 9°; hydrogen bond N12-H···N8 2.13 Å | 0.134

C#C[C@@]1(C(C)C)[C@@H](C)CO[C@@H]1CNc1nnno1

- 1: C2-C3-C4-C5 -59°; O10-C11-C12-N13 56°; C11-C12-N13-C14 85°; C12-N13-C14-N15 15° | 0.000
- 2: C2-C3-C4-C5 -179°; O10-C11-C12-N13 60°; C11-C12-N13-C14 166°; C12-N13-C14-N15 166° | 0.058
- 3: C2-C3-C4-C5 -179°; O10-C11-C12-N13 65°; C11-C12-N13-C14 81°; C12-N13-C14-N15 -162° | 0.062
- 4: C2-C3-C4-C5 -58°; O10-C11-C12-N13 56°; C11-C12-N13-C14 83°; C12-N13-C14-N15 -162° | 0.063
- 5: C2-C3-C4-C5 -68°; O10-C11-C12-N13 57°; C11-C12-N13-C14 85°; C12-N13-C14-N15 16° | 0.070

C#C[C@@]1(C(C)C)[C@H](C)CO[C@H]1CNc1nnno1

- 1: C2-C3-C4-C5 -65°; O10-C11-C12-N13 -61°; C11-C12-N13-C14 -78°; C12-N13-C14-N15 -13° | 0.000
- 2: C2-C3-C4-C5 -65°; O10-C11-C12-N13 -57°; C11-C12-N13-C14 -161°; C12-N13-C14-N15 13° | 0.053
- 3: C2-C3-C4-C5 -65°; O10-C11-C12-N13 -61°; C11-C12-N13-C14 -78°; C12-N13-C14-N15 163° | 0.063
- 4: C2-C3-C4-C5 -65°; O10-C11-C12-N13 43°; C11-C12-N13-C14 122°; C12-N13-C14-N15 15° | 0.071
- 5: C2-C3-C4-C5 -65°; O10-C11-C12-N13 45°; C11-C12-N13-C14 -77°; C12-N13-C14-N15 152° | 0.084

C#C[C@@]1(C(C)C)C[C@H]1NCc1nc[nH]n1

- 1: C2-C3-C4-C5 64°; C7-C8-N9-C10 154°; C8-N9-C10-C11 59°; N9-C10-C11-N12 53° | 0.000
- 2: C2-C3-C4-C5 -61°; C7-C8-N9-C10 155°; C8-N9-C10-C11 169°; N9-C10-C11-N12 -48° | 0.052
- 3: C2-C3-C4-C5 -62°; C7-C8-N9-C10 -79°; C8-N9-C10-C11 63°; N9-C10-C11-N12 62° | 0.063
- 4: C2-C3-C4-C5 63°; C7-C8-N9-C10 154°; C8-N9-C10-C11 168°; N9-C10-C11-N12 154° | 0.082
- 5: C2-C3-C4-C5 63°; C7-C8-N9-C10 -90°; C8-N9-C10-C11 -171°; N9-C10-C11-N12 52° | 0.091